Conformers, computed (isolated molecules, atoms numbered as in the SMILES, hydrogens last, from a machine-learned potential, ±0.4 kJ/mol)

O/N=C\CS

conformer: shape | energy above the lowest (kJ/mol)
- 1: H6-O1-N2-C3 -179°; N2-C3-C4-S5 -84°; C3-C4-S5-H10 61° | 0.0
- 2: H6-O1-N2-C3 -179°; N2-C3-C4-S5 116°; C3-C4-S5-H10 64° | 5.5
- 3: H6-O1-N2-C3 -178°; N2-C3-C4-S5 124°; C3-C4-S5-H10 164° | 8.5

O/N=C/Cc1ccc(C(F)(F)F)cc1

- 1: H15-O1-N2-C3 179°; N2-C3-C4-C5 -114°; C3-C4-C5-C6 -122°; C7-C8-C9-F10 -21° | 0.0
- 2: H15-O1-N2-C3 179°; N2-C3-C4-C5 -114°; C3-C4-C5-C6 -114°; C7-C8-C9-F10 134° | 0.1
- 3: H15-O1-N2-C3 -180°; N2-C3-C4-C5 0°; C3-C4-C5-C6 -89°; C7-C8-C9-F10 31° | 5.4
- 4: H15-O1-N2-C3 -180°; N2-C3-C4-C5 0°; C3-C4-C5-C6 -90°; C7-C8-C9-F10 -30° | 5.5